**Enthalpies of isomers (computed, isolated molecules, 298.15 K)**

**C17H22N4OS (±0.3 kcal/mol)**

isomer,relative enthalpy (kcal/mol)
N#C[C@@H]1CCS[C@H]2NCN[C@@H]2[C@@H](CC(=O)Nc2ccccc2)C1,0.0
N#C[C@@H]1CCS[C@@H]2NCN[C@@H]2[C@@H](CC(=O)Nc2ccccc2)C1,3.5
N#C[C@@H]1CCS[C@@H]2NCN[C@H]2[C@H](CC(=O)Nc2ccccc2)C1,4.7
N#C[C@@H]1CCS[C@@H]2NCN[C@H]2[C@@H](CC(=O)Nc2ccccc2)C1,4.7

**C12H12O (±0.2 kcal/mol)**

isomer,relative enthalpy (kcal/mol)
C=C/C=C/C(=O)c1ccc(C)cc1,0.0
C=C/C=C\C(=O)c1ccc(C)cc1,1.9

**C7H10O3 (±0.5 kcal/mol)**

isomer,relative enthalpy (kcal/mol)
CC(=O)C/C=C(/C)C(=O)O,0.0
CC(=O)O/C=C(\C)C(C)=O,5.2
C=C(C)[C@@H](O)/C=C/C(=O)O,16.4
C/C(=C/CC(=O)O)[C@@H]1CO1,30.5
C=CC(=O)/C=C\[C@@H](O)CO,37.4
COC(=O)/C=C(/C)[C@@H]1CO1,38.4
CC#CCC(=O)CC(O)O,38.6
C#CC[C@@H](O)CC(=O)CO,47.6

**C16H18O (±0.3 kcal/mol)**

isomer,relative enthalpy (kcal/mol)
C=C[C@@H](C#CC)C[C@@H](C=C)Oc1ccccc1,0.0
C=C[C@@H](C#CC)C[C@H](C=C)Oc1ccccc1,0.9

**C8H10N2 (±0.2 kcal/mol)**

isomer,relative enthalpy (kcal/mol)
C[N@@]1C[C@@H]1c1ccncc1,0.0
C[N@@]1C[C@H]1c1ccncc1,0.0

**C12H9N3O4 (±0.8 kcal/mol)**

isomer,relative enthalpy (kcal/mol)
O=C(O)NC(=O)c1ccc(Oc2ccncc2)cn1,0.0
O=C(Oc1ncccc1O)c1cccc(/C=N/O)n1,54.5
COC(=O)c1c2onnc2nc2cccc(OC)c12,66.2